## Computed deprotonation enthalpies (gas phase, 298.15 K, ±0.5 kcal/mol)

### C=C(C)COC(=O)O

ion formed: atom, deprotonation enthalpy (kcal/mol)
C=C(C)COC(=O)[O-]: O, 337.0

### C=CC(O)c1cccs1

C=CC([O-])c1cccs1: O, 363.7

### CS(=O)(=O)c1ccnnc1

[CH2-]S(=O)(=O)c1ccnnc1: C, 350.2

### N#CC(CO)c1ccc(N)cc1

N#C[C-](CO)c1ccc(N)cc1: C, 350.5
N#CC(CO)c1ccc([NH-])cc1: N, 354.9
N#CC(C[O-])c1ccc(N)cc1: O, 359.5

### NC(CO)C(=O)OCC(F)(F)F

N[C-](CO)C(=O)OCC(F)(F)F: C, 355.7
NC(C[O-])C(=O)OCC(F)(F)F: O, 361.0
[NH-]C(CO)C(=O)OCC(F)(F)F: N, 369.5

### O=CC1CNC(=O)C1

O=CC1C[N-]C(=O)C1: N, 352.3
O=C[C-]1CNC(=O)C1: C, 353.8
O=CC1[CH-]C(=O)NC1: C, 362.8